Computed heats of reaction (isolated molecules, 298.15 K, from a machine-learned potential, ±0.9 kcal/mol)

reaction: reaction enthalpy (kcal/mol); Gibbs energy of reaction (kcal/mol)
- c1ccc(CCPc2ccccc2)cc1 + ClCl (chlorine) = Clc1cccc(PCCc2ccccc2)c1 + Cl (hydrogen chloride): -30.4; -29.3
- c1ccc(CCPc2ccccc2)cc1 + ClCl (chlorine) = ClC(CPc1ccccc1)c1ccccc1 + Cl (hydrogen chloride): -30.7; -29.8
- c1ccc(CCPc2ccccc2)cc1 + O[N+](=O)[O-] (nitric acid) = O=[N+]([O-])c1ccc(CCPc2ccccc2)cc1 + O (water): -32.2; -30.0
- c1ccc(CCPc2ccccc2)cc1 + ClCl (chlorine) = Clc1ccccc1CCPc1ccccc1 + Cl (hydrogen chloride): -30.1; -29.3
- c1ccc(CPOc2ccccc2)cc1 + O[N+](=O)[O-] (nitric acid) = O=[N+]([O-])c1ccc(CPOc2ccccc2)cc1 + O (water): -30.8; -29.0
- c1ccc(CPOc2ccccc2)cc1 + C (methane) = CPOc1ccccc1 + Cc1ccccc1 (toluene): 3.8; -0.1
- c1ccc(CPOc2ccccc2)cc1 + ClCl (chlorine) = Clc1ccc(CPOc2ccccc2)cc1 + Cl (hydrogen chloride): -29.5; -28.8
- c1ccc(CPOc2ccccc2)cc1 + ClCl (chlorine) = Clc1cccc(CPOc2ccccc2)c1 + Cl (hydrogen chloride): -29.6; -28.8